Geometry, computed (isolated molecules, Å, at the energy minimum)

21
C9H7BrN2O2
C 0.0370 -1.0047 0.9178
H -3.7775 0.8411 -0.2182
C 1.6565 0.4611 -0.8171
C -1.8180 0.6803 0.7077
C 1.2960 -1.4881 0.5863
C -2.7982 0.4343 -0.4459
H -2.4230 0.8600 -1.3713
H -2.1857 0.1622 1.5941
O 4.0668 -0.5958 -1.4366
C 0.3984 0.9318 -0.4720
H 1.6699 -2.4192 0.9812
N -1.8576 3.2631 1.1738
H 2.3057 1.0078 -1.4823
N 3.4090 -1.2539 -0.6453
O 3.7708 -2.3037 -0.1363
H 0.0577 1.8803 -0.8662
H -0.5959 -1.5738 1.5843
C -1.8304 2.1212 0.9937
C 2.0791 -0.7451 -0.2805
Br -3.0426 -1.4586 -0.7564
C -0.4182 0.1999 0.3892

Structure: N#C[C@@H](CBr)c1ccc([N+](=O)[O-])cc1

16
C7H6BrNO
C 0.3295 -0.1026 -0.2690
H 2.0180 0.8434 0.7103
C -1.8630 -0.2184 0.8828
N 0.8037 -0.9175 3.0065
C -0.4855 -0.8646 0.7255
H -0.6215 -1.8903 0.3760
O -0.1343 -0.1360 -1.5480
H 0.4921 0.6971 -3.3357
C 1.7034 1.1325 -1.5103
H 2.5110 1.7631 -1.8347
C 1.4476 0.6575 -0.1824
C 0.2281 -0.9127 2.0048
C 0.7206 0.6242 -2.2892
H -1.7870 0.7606 1.3443
H -2.3448 -0.1438 -0.0853
Br -3.0180 -1.2926 2.0045

Structure: N#C[C@@H](CBr)c1ccco1

16
C4H6BNO4
N -2.6330 -0.2913 1.3831
C 0.7692 0.4330 0.9402
H -2.3039 -0.3542 -1.3720
H -0.6621 1.9256 0.3848
O 0.5359 0.9396 -1.9709
O 0.5233 -1.6626 -0.1971
C 1.0800 -1.0081 0.6470
H 1.5803 1.0287 0.5206
B -0.5581 0.5160 -1.2857
H 0.4767 0.7282 -2.9050
H 2.2131 -2.4012 1.1486
H 0.7679 0.5909 2.0170
O 2.0672 -1.4854 1.4181
C -1.6987 0.2240 0.9348
C -0.5501 0.8432 0.2821
O -1.6077 -0.0262 -1.9456

Structure: N#C[C@@H](CC(=O)O)B(O)O

18
C6H7NO4
C -0.0785 -0.5037 -2.0436
H 1.7374 -1.2723 3.1138
C 0.8809 0.6248 0.7150
O 0.9063 0.1179 -2.3518
H -0.2096 1.7790 -0.6878
C -0.4227 0.9417 -0.0217
H 0.0865 -1.6804 -3.4815
H 1.6395 0.3304 -0.0100
O -0.1856 -1.1941 1.8974
C -1.4508 1.4012 0.9199
O -0.5216 -1.5627 -2.7406
N -2.2557 1.7854 1.6553
C 0.7601 -0.4671 1.7430
H -1.0976 -1.1085 -0.2742
C -0.9696 -0.2077 -0.8705
H -1.9530 0.0498 -1.2648
O 1.8769 -0.5503 2.4875
H 1.2572 1.5165 1.2144

Structure: N#CC(CC(=O)O)CC(=O)O

23
C10H8F3NO
O 0.0397 0.1980 0.8078
C -1.1035 -0.6216 -1.1925
C -1.5820 -1.7325 -1.8878
C -1.4451 -3.0097 -1.3679
H 1.0242 3.3479 0.7728
H -1.8195 -3.8626 -1.9140
N -2.2388 2.6697 0.2181
C -0.4784 -0.8146 0.0324
F 2.8773 1.7515 -0.2987
F 2.7362 0.6943 1.5716
C 0.1134 1.4819 0.2458
C -0.3385 -2.0920 0.5684
H 0.1525 -2.2042 1.5240
C -0.8229 -3.1836 -0.1327
C 1.0643 2.3100 1.0975
H -1.2466 0.3627 -1.6121
H 0.4816 1.4325 -0.7822
H -0.7109 -4.1743 0.2838
C 2.5025 1.8645 0.9832
H -2.0681 -1.5834 -2.8411
C -1.2117 2.1394 0.2254
H 0.7682 2.2586 2.1428
F 3.3062 2.7673 1.5554

Structure: N#C[C@@H](CC(F)(F)F)Oc1ccccc1

22
C10H8ClF2N
C -2.0489 -0.5308 -1.9259
N 3.3266 0.1094 0.2441
C 0.8090 -0.5534 0.5660
C -0.0377 -0.1729 -0.6314
F 0.8952 -1.6493 3.2509
Cl -2.7365 0.9890 -4.0464
C -1.2107 -0.8835 -0.8769
H 1.2101 1.4485 -1.2873
H -2.9550 -1.0840 -2.1221
H -0.7682 -0.1466 1.9745
F 0.4840 0.2966 4.1637
C 0.2933 0.8987 -1.4549
H 2.0935 -0.0762 3.0570
H 0.3483 1.2037 1.7454
C -0.5368 1.2623 -2.5091
H 0.7634 -1.6351 0.7019
H -1.4733 -1.7247 -0.2480
H -0.2815 2.0896 -3.1541
C 0.2797 0.1206 1.8422
C -1.7029 0.5447 -2.7338
C 1.0288 -0.3048 3.0774
C 2.2198 -0.2018 0.3666

Structure: N#C[C@@H](CC(F)F)c1ccc(Cl)cc1